**Enthalpies of homolysis of OCCCCC1CC1 (calculated, gas phase, 298.15 K, ±0.5 kcal/mol)**

bond: radicals formed | enthalpy of homolysis (kcal/mol)
- C-C: [CH2]O + [CH2]CCC1CC1 | 86.0
- C-C: [CH2]CCO + [CH2]C1CC1 | 86.1
- C-C: [CH2]CO + [CH2]CC1CC1 | 89.0
- C-O: [OH] (hydroxyl radical) + [CH2]CCCC1CC1 | 93.9
- C-H: O[CH]CCCC1CC1 + [H] (hydrogen atom) | 95.2
- C-H: OCCC[CH]C1CC1 + [H] (hydrogen atom) | 97.1
- C-C: [CH2]CCCO + [CH]1CC1 | 98.2
- C-H: OCC[CH]CC1CC1 + [H] (hydrogen atom) | 98.5
- C-H: OC[CH]CCC1CC1 + [H] (hydrogen atom) | 99.2
- O-H: [O]CCCCC1CC1 + [H] (hydrogen atom) | 104.5
- C-H: OCCCC[C]1CC1 + [H] (hydrogen atom) | 106.2
- C-H: OCCCCC1[CH]C1 + [H] (hydrogen atom) | 108.9